**Computed geometry and vibrations of C=C(C)C[SiH3], C4H10Si (gas phase, Å, at the energy minimum)**

Vibrational wavenumbers, cm⁻¹: 55, 140, 165, 194, 373, 419, 479, 522, 598, 680, 792, 836, 867, 900, 948, 967, 968, 994, 1021, 1068, 1146, 1195, 1315, 1415, 1445, 1459, 1490, 1502, 1698, 2245, 2248, 2258, 3029, 3036, 3089, 3092, 3130, 3142, 3231
Zero-point energy: 324 kJ/mol
Entropy at 298.15 K (vibrations below 60 cm^-1 counted as 60): 349.6 J/(mol K)
Rotational constants (GHz): 6.395, 2.327, 2.016

15
C=C(C)C[SiH3] C4H10Si
H -0.43 -0.74 -2.52
Si -1.37 -0.50 -1.41
H 1.93 1.21 -0.98
H -0.47 1.70 -0.83
C 1.81 0.59 -0.10
H -1.61 -1.77 -0.70
C 0.61 0.31 0.40
C 0.43 -0.54 1.63
H -0.05 0.03 2.42
H -1.41 1.04 0.51
H -0.21 -1.40 1.42
H -2.66 -0.03 -1.97
H 1.39 -0.90 2.00
C -0.66 0.79 -0.25
H 2.71 0.21 0.36